Isomers, calculated (isolated molecules, 298.15 K)

C5H12OS (±0.3 kcal/mol):

{"isomer": "CCCSCCO", "delta_h_relative_to_the_lowest_isomer_listed_kcal_per_mol": 5.1}
{"isomer": "CCC[C@H](O)CS", "delta_h_relative_to_the_lowest_isomer_listed_kcal_per_mol": 0.0}

C11H11NO4 (±0.3 kcal/mol):

{"isomer": "CC(=O)/C=C\\OCc1ccc([N+](=O)[O-])cc1", "delta_h_relative_to_the_lowest_isomer_listed_kcal_per_mol": 2.7}
{"isomer": "CC(=O)/C=C/OCc1ccc([N+](=O)[O-])cc1", "delta_h_relative_to_the_lowest_isomer_listed_kcal_per_mol": 0.0}

C15H25N5S (±0.9 kcal/mol):

{"isomer": "CN(CN[C@]12CCCC[C@@H]1c1n[nH]nc1SCC2)C1CC1", "delta_h_relative_to_the_lowest_isomer_listed_kcal_per_mol": 31.8}
{"isomer": "C[C@H](c1nn[nH]n1)[C@H]1CCSCC[C@H]2C[C@H]3NCC[C@H]3[C@@H]21", "delta_h_relative_to_the_lowest_isomer_listed_kcal_per_mol": 16.7}
{"isomer": "CN(C)[C@]1(S[C@@H]2CCCNc3nccnc32)CCCCN1", "delta_h_relative_to_the_lowest_isomer_listed_kcal_per_mol": 0.0}

C7H8O2 (±0.19 kcal/mol):

{"isomer": "C#CCC/C(O)=C\\C=O", "delta_h_relative_to_the_lowest_isomer_listed_kcal_per_mol": 8.5}
{"isomer": "C#CCC/C(O)=C/C=O", "delta_h_relative_to_the_lowest_isomer_listed_kcal_per_mol": 0.0}

CH2FNO2 (±0.2 kcal/mol):

{"isomer": "O=[N+]([O-])CF", "delta_h_relative_to_the_lowest_isomer_listed_kcal_per_mol": 34.5}
{"isomer": "O=NOCF", "delta_h_relative_to_the_lowest_isomer_listed_kcal_per_mol": 27.8}
{"isomer": "O=C(O)NF", "delta_h_relative_to_the_lowest_isomer_listed_kcal_per_mol": 0.0}

C6H10O3 (±0.4 kcal/mol):

{"isomer": "O=C[C@H](O)/C=C/CCO", "delta_h_relative_to_the_lowest_isomer_listed_kcal_per_mol": 24.3}
{"isomer": "COC/C=C/OC(C)=O", "delta_h_relative_to_the_lowest_isomer_listed_kcal_per_mol": 19.3}
{"isomer": "CO/C=C/CC(=O)OC", "delta_h_relative_to_the_lowest_isomer_listed_kcal_per_mol": 18.1}
{"isomer": "CO/C=C/COC(C)=O", "delta_h_relative_to_the_lowest_isomer_listed_kcal_per_mol": 14.8}
{"isomer": "COC(=O)C/C=C\\CO", "delta_h_relative_to_the_lowest_isomer_listed_kcal_per_mol": 11.7}
{"isomer": "O=C(O)CC/C=C\\CO", "delta_h_relative_to_the_lowest_isomer_listed_kcal_per_mol": 0.0}